Enthalpies of homolysis (computed, isolated molecules, 298.15 K, ±2 kJ/mol):

CC(C)N1CCC(C#N)CC1=O

bond	radicals formed	enthalpy of homolysis (kJ/mol)
C-C	CC(C)N1CC[CH]CC1=O + [C]#N	492
C-H	[CH2]C(C)N1CCC(C#N)CC1=O + [H]	424
C-H	CC(C)N1C[CH]C(C#N)CC1=O + [H]	420
C-H	C[C](C)N1CCC(C#N)CC1=O + [H]	403
C-H	CC(C)N1CCC(C#N)[CH]C1=O + [H]	399
C-N	C[CH]C + N#CC1CC[N]C(=O)C1	388
C-H	CC(C)N1[CH]CC(C#N)CC1=O + [H]	379
C-H	CC(C)N1CC[C](C#N)CC1=O + [H]	375
C-C	[CH3] + C[CH]N1CCC(C#N)CC1=O	351

CC(C)N1CCC(C(C)(C)C)CC1=O

bond	radicals formed	enthalpy of homolysis (kJ/mol)
C-H	[CH2]C(C)(C)C1CCN(C(C)C)C(=O)C1 + [H]	425
C-H	[CH2]C(C)N1CCC(C(C)(C)C)CC1=O + [H]	425
C-H	CC(C)N1C[CH]C(C(C)(C)C)CC1=O + [H]	416
C-H	CC(C)N1CC[C](C(C)(C)C)CC1=O + [H]	405
C-H	C[C](C)N1CCC(C(C)(C)C)CC1=O + [H]	403
C-H	CC(C)N1CCC(C(C)(C)C)[CH]C1=O + [H]	390
C-N	C[CH]C + CC(C)(C)C1CC[N]C(=O)C1	384
C-H	CC(C)N1[CH]CC(C(C)(C)C)CC1=O + [H]	380
C-C	C[C](C)C1CCN(C(C)C)C(=O)C1 + [CH3]	361
C-C	[CH3] + C[CH]N1CCC(C(C)(C)C)CC1=O	350
C-C	CC(C)N1CC[CH]CC1=O + C[C](C)C	349

CC(C)N1CCC(C(F)(F)F)CC1=O

bond	radicals formed	enthalpy of homolysis (kJ/mol)
C-F	CC(C)N1CCC([C](F)F)CC1=O + [F]	535
C-H	[CH2]C(C)N1CCC(C(F)(F)F)CC1=O + [H]	425
C-H	CC(C)N1C[CH]C(C(F)(F)F)CC1=O + [H]	419
C-C	CC(C)N1CC[CH]CC1=O + F[C](F)F	414
C-H	CC(C)N1CC[C](C(F)(F)F)CC1=O + [H]	414
C-H	C[C](C)N1CCC(C(F)(F)F)CC1=O + [H]	407
C-H	CC(C)N1CCC(C(F)(F)F)[CH]C1=O + [H]	398
C-N	C[CH]C + O=C1CC(C(F)(F)F)CC[N]1	388
C-H	CC(C)N1[CH]CC(C(F)(F)F)CC1=O + [H]	380
C-C	[CH3] + C[CH]N1CCC(C(F)(F)F)CC1=O	352

CC(C)N1CCC(C2CC2)CC1=O

bond	radicals formed	enthalpy of homolysis (kJ/mol)
C-H	CC(C)N1CCC(C2[CH]C2)CC1=O + [H]	456
C-H	CC(C)N1CCC([C]2CC2)CC1=O + [H]	447
C-H	[CH2]C(C)N1CCC(C2CC2)CC1=O + [H]	425
C-H	CC(C)N1C[CH]C(C2CC2)CC1=O + [H]	417
C-C	CC(C)N1CC[CH]CC1=O + [CH]1CC1	408
C-H	C[C](C)N1CCC(C2CC2)CC1=O + [H]	402
C-H	CC(C)N1CC[C](C2CC2)CC1=O + [H]	400
C-H	CC(C)N1CCC(C2CC2)[CH]C1=O + [H]	393
C-N	C[CH]C + O=C1CC(C2CC2)CC[N]1	382
C-H	CC(C)N1[CH]CC(C2CC2)CC1=O + [H]	379
C-C	[CH3] + C[CH]N1CCC(C2CC2)CC1=O	349